Calculated positions (pm), a relaxed molecule. Atoms in the order of the SMILES, hydrogens last

CO[C@@](O)(CCl)SC

atom x y z
C1 -14.0 -198.5 141.7
O2 -11.8 -163.9 3.6
C3 8.8 -29.2 -23.9
O4 115.7 25.8 45.9
C5 26.5 -18.9 -174.5
Cl6 185.5 -84.0 -225.2
S7 -143.3 62.8 21.1
C8 -80.4 231.6 26.7
H9 -35.7 -304.7 144.7
H10 -91.7 -143.2 194.5
H11 82.2 -178.8 188.4
H12 196.2 -5.3 2.3
H13 23.5 84.8 -206.1
H14 -50.4 -76.8 -224.3
H15 -37.3 261.2 -68.6
H16 -166.6 294.8 47.5
H17 -6.9 242.3 105.7

Angles: C1–O2–C3 115°, O2–C3–O4 113°, O2–C3–C5 106°, O2–C3–S7 108°, O4–C3–C5 112°, O4–C3–S7 108°, C5–C3–S7 108°, C3–C5–Cl6 111°, C3–S7–C8 101°